**Tautomers (calculated, gas phase, 298.15 K, ±2 kJ/mol)**

| tautomer A | tautomer B | ΔH (A to B) (kJ/mol) | ΔG (A to B) (kJ/mol) | B at equilibrium (%) |
| --- | --- | --- | --- | --- |
| CC(=O)COC(O)C=N | CC(=O)COC(=O)CN | -89.1 | -90.9 | >99 |
| C=C(O)COC(=O)CN | CC(=O)COC(=O)CN | -38.2 | -42.3 | >99 |
| CC(O)=COC(O)=CN | CC(=O)COC(=O)CN | -139.1 | -140.2 | >99 |
| C=C(O)COC(O)C=N | CC(=O)COC(=O)CN | -136.1 | -143.5 | >99 |
| CC(=O)COC(=O)CN=C(C)O | CC(=O)COC(=O)CNC(C)=O | -61.3 | -64.3 | >99 |
| C=C(O)COC(O)=CNC(C)=O | CC(=O)COC(=O)CNC(C)=O | -142.6 | -146.5 | >99 |
| CC(=O)NCC(=O)OC=C(C)O | CC(=O)COC(=O)CNC(C)=O | -50.9 | -47.7 | >99 |
| C=C(O)COC(=O)CNC(C)=O | CC(=O)COC(=O)CNC(C)=O | -47.3 | -50.0 | >99 |
| C=C(O)OC=C(O)OC=C(C)O | CC(=O)COC(=O)COC(C)=O | -265.9 | -266.7 | >99 |
| C=C(O)OCC(=O)OCC(C)=O | CC(=O)COC(=O)COC(C)=O | -113.6 | -118.0 | >99 |
| CC(=O)COC(O)=COC(C)=O | CC(=O)COC(=O)COC(C)=O | -116.4 | -114.5 | >99 |
| C=C(O)OC=C(O)OCC(C)=O | CC(=O)COC(=O)COC(C)=O | -229.9 | -232.3 | >99 |
| C=C(O)COC(O)=CS | CC(=O)COC(=O)CS | -142.1 | -145.1 | >99 |
| CC(=O)COC(O)=CS | CC(=O)COC(=O)CS | -89.1 | -92.1 | >99 |
| CC(O)=COC(=O)CS | CC(=O)COC(=O)CS | -40.1 | -40.8 | >99 |
| CC(O)=COC(O)C=S | CC(=O)COC(=O)CS | -146.4 | -151.9 | >99 |
| CC(=O)COC(=O)C=[N+]([O-])O | CC(=O)COC(=O)C[N+](=O)[O-] | -23.2 | -27.9 | >99 |
| C=C(O)COC(O)=C[N+](=O)[O-] | CC(=O)COC(=O)C[N+](=O)[O-] | -92.1 | -100.8 | >99 |
| CC(O)=COC(O)=C=[N+]([O-])O | CC(=O)COC(=O)C[N+](=O)[O-] | -277.6 | -279.5 | >99 |
| C=C(O)COC(O)=C=[N+]([O-])O | CC(=O)COC(=O)C[N+](=O)[O-] | -297.2 | -299.9 | >99 |
| C=C(O)NCC(=O)OC=C(O)O | CC(=O)NCC(=O)OCC(=O)O | -209.3 | -216.0 | >99 |
| CC(=O)NC=C(O)OC=C(O)O | CC(=O)NCC(=O)OCC(=O)O | -188.3 | -194.6 | >99 |
| CC(O)=NC=C(O)OCC(=O)O | CC(=O)NCC(=O)OCC(=O)O | -148.0 | -148.2 | >99 |
| CC(O)=NCC(=O)OCC(=O)O | CC(=O)NCC(=O)OCC(=O)O | -59.2 | -63.2 | >99 |
| CC(=O)NC=C(O)OCC(C)C | CC(=O)NCC(=O)OCC(C)C | -91.9 | -97.6 | >99 |
| C=C(O)NC=C(O)OCC(C)C | CC(=O)NCC(=O)OCC(C)C | -206.0 | -210.6 | >99 |
| C=C(O)NCC(=O)OCC(C)C | CC(=O)NCC(=O)OCC(C)C | -105.7 | -109.8 | >99 |
| CC(O)=NC=C(O)OCC(C)C | CC(=O)NCC(=O)OCC(C)C | -140.0 | -142.9 | >99 |
| CC(O)=NCC(=O)OCC(F)(F)F | CC(=O)NCC(=O)OCC(F)(F)F | -56.7 | -62.8 | >99 |
| C=C(O)NCC(=O)OCC(F)(F)F | CC(=O)NCC(=O)OCC(F)(F)F | -105.2 | -109.9 | >99 |
| CC(=O)NC=C(O)OCC(F)(F)F | CC(=O)NCC(=O)OCC(F)(F)F | -87.2 | -93.2 | >99 |
| C=C(O)NC=C(O)OCC(F)(F)F | CC(=O)NCC(=O)OCC(F)(F)F | -212.3 | -215.5 | >99 |